**Bonds broken and formed (computed, gas phase, 298.15 K, bond dissociation enthalpies in kJ/mol, ±2 kJ/mol)**

C=CCC(N)CF + ClCl → C=CCC(N)Cl + FCCl: ΔH -103.8 kJ/mol
  broken: C-C in C=CCC(N)CF 355.8, Cl-Cl in ClCl 242.0
  formed: C-Cl in C=CCC(N)Cl 346.5, C-Cl in FCCl 355.1

C=CCC(N)CS + CCl → C=CCC + NC(Cl)CS: ΔH -16.8 kJ/mol
  broken: C-C in C=CCC(N)CS 284.1, C-Cl in CCl 349.7
  formed: C-C in C=CCC 313.6, C-Cl in NC(Cl)CS 337.0

C=CCC(N)CSC + [H][H] → C=C + CSCC(C)N: ΔH -31.9 kJ/mol
  broken: C-C in C=CCC(N)CSC 421.2, H-H in [H][H] 435.4
  formed: C-H in C=C 462.1, C-H in CSCC(C)N 426.4

C=CCCC(N)SC + CCl → CN + C=CCCC(Cl)SC: ΔH 8.7 kJ/mol
  broken: N-C in C=CCCC(N)SC 340.6, C-Cl in CCl 349.7
  formed: N-C in CN 352.4, C-Cl in C=CCCC(Cl)SC 329.2

CC#CC(N)COC(F)(F)F + ClCl → NC(Cl)COC(F)(F)F + CC#CCl: ΔH -69.4 kJ/mol
  broken: C-C in CC#CC(N)COC(F)(F)F 480.5, Cl-Cl in ClCl 242.0
  formed: C-Cl in NC(Cl)COC(F)(F)F 333.1, C-Cl in CC#CCl 458.8

CC#CCC(N)C(F)(F)F + CCl → CC(N)C(F)(F)F + CC#CCCl: ΔH 1.8 kJ/mol
  broken: C-C in CC#CCC(N)C(F)(F)F 299.0, C-Cl in CCl 349.7
  formed: C-C in CC(N)C(F)(F)F 353.6, C-Cl in CC#CCCl 293.3